# Enthalpies of homolysis (computed, isolated molecules, 298.15 K, some bonds left out, ±2 kJ/mol)

## CC(=O)C=C(O)S(C)(=O)=O

{"bond": "C-S", "radicals_formed": "CC(=O)C=C(O)[S](=O)=O + [CH3]", "enthalpy_of_homolysis_kj_per_mol": 306.7}
{"bond": "C-C", "radicals_formed": "[CH3] + CS(=O)(=O)C(O)=C[C]=O", "enthalpy_of_homolysis_kj_per_mol": 379.6}
{"bond": "O-H", "radicals_formed": "CC(=O)C=C([O])S(C)(=O)=O + [H]", "enthalpy_of_homolysis_kj_per_mol": 391.9}
{"bond": "C-H", "radicals_formed": "[CH2]C(=O)C=C(O)S(C)(=O)=O + [H]", "enthalpy_of_homolysis_kj_per_mol": 401.7}
{"bond": "C-C", "radicals_formed": "C[C]=O + [CH]=C(O)S(C)(=O)=O", "enthalpy_of_homolysis_kj_per_mol": 435.3}
{"bond": "C-H", "radicals_formed": "[CH2]S(=O)(=O)C(O)=CC(C)=O + [H]", "enthalpy_of_homolysis_kj_per_mol": 438.5}
{"bond": "C-H", "radicals_formed": "CC(=O)[C]=C(O)S(C)(=O)=O + [H]", "enthalpy_of_homolysis_kj_per_mol": 488.4}
{"bond": "C-O", "radicals_formed": "CC(=O)C=[C]S(C)(=O)=O + [OH]", "enthalpy_of_homolysis_kj_per_mol": 494.0}

## CC(=O)C=C(O)S(C)=O

{"bond": "C-S", "radicals_formed": "CC(=O)C=C(O)[S]=O + [CH3]", "enthalpy_of_homolysis_kj_per_mol": 222.3}
{"bond": "C-C", "radicals_formed": "[CH3] + CS(=O)C(O)=C[C]=O", "enthalpy_of_homolysis_kj_per_mol": 363.3}
{"bond": "O-H", "radicals_formed": "CC(=O)C=C([O])S(C)=O + [H]", "enthalpy_of_homolysis_kj_per_mol": 392.2}
{"bond": "C-H", "radicals_formed": "[CH2]C(=O)C=C(O)S(C)=O + [H]", "enthalpy_of_homolysis_kj_per_mol": 401.6}
{"bond": "C-H", "radicals_formed": "[CH2]S(=O)C(O)=CC(C)=O + [H]", "enthalpy_of_homolysis_kj_per_mol": 428.3}
{"bond": "C-C", "radicals_formed": "C[C]=O + [CH]=C(O)S(C)=O", "enthalpy_of_homolysis_kj_per_mol": 433.4}
{"bond": "C-H", "radicals_formed": "CC(=O)[C]=C(O)S(C)=O + [H]", "enthalpy_of_homolysis_kj_per_mol": 471.5}
{"bond": "C-O", "radicals_formed": "CC(=O)C=[C]S(C)=O + [OH]", "enthalpy_of_homolysis_kj_per_mol": 494.1}

## CC(=O)C=C(O)[SiH3]

{"bond": "C-C", "radicals_formed": "[CH3] + O=[C]C=C(O)[SiH3]", "enthalpy_of_homolysis_kj_per_mol": 370.0}
{"bond": "Si-H", "radicals_formed": "CC(=O)C=C(O)[SiH2] + [H]", "enthalpy_of_homolysis_kj_per_mol": 378.5}
{"bond": "O-H", "radicals_formed": "CC(=O)C=C([O])[SiH3] + [H]", "enthalpy_of_homolysis_kj_per_mol": 398.4}
{"bond": "C-H", "radicals_formed": "[CH2]C(=O)C=C(O)[SiH3] + [H]", "enthalpy_of_homolysis_kj_per_mol": 401.5}
{"bond": "C-C", "radicals_formed": "C[C]=O + [CH]=C(O)[SiH3]", "enthalpy_of_homolysis_kj_per_mol": 434.4}
{"bond": "C-O", "radicals_formed": "CC(=O)C=[C][SiH3] + [OH]", "enthalpy_of_homolysis_kj_per_mol": 456.9}
{"bond": "C-H", "radicals_formed": "CC(=O)[C]=C(O)[SiH3] + [H]", "enthalpy_of_homolysis_kj_per_mol": 479.9}